Electron affinities of radicals (calculated, isolated molecules, 298.15 K, ±0.5 kcal/mol)

| radical | anion | electron affinity (kcal/mol) |
| --- | --- | --- |
| C=CC1CC1[CH]C(=O)O | C=CC1CC1[CH-]C(=O)O | 39.7 |
| C=CC1CC1CC([O])=O | C=CC1CC1CC(=O)[O-] | 79.2 |
| C=NOC(=O)[CH]OC | C=NOC(=O)[CH-]OC | 36.0 |
| [O]Nc1ccc[nH]1 | [O-]Nc1ccc[nH]1 | 21.5 |
| O[N]c1ccc[nH]1 | O[N-]c1ccc[nH]1 | 17.4 |
| ONC1=CC=C[N]1 | ONc1ccc[n-]1 | 45.9 |
| CC(=O)[CH]BCCCl | CC(=O)[CH-]BCCCl | 69.3 |